**Conformers (calculated, isolated molecules, atoms numbered as in the SMILES, hydrogens last, from a machine-learned potential, ±0.4 kJ/mol)**

CN(/C=C/C1CC1)C[C@H]1CO1

| conformer | shape | relative energy (kJ/mol) |
| --- | --- | --- |
| 1 | C1-N2-C3-C4 7°; C3-C4-C5-C6 148°; C1-N2-C8-C9 65°; N2-C8-C9-C10 -152° | 0.0 |
| 2 | C1-N2-C3-C4 8°; C3-C4-C5-C6 -100°; C1-N2-C8-C9 64°; N2-C8-C9-C10 -151° | 1.8 |
| 3 | C1-N2-C3-C4 -4°; C3-C4-C5-C6 -35°; C1-N2-C8-C9 -73°; N2-C8-C9-C10 -19° | 2.5 |
| 4 | C1-N2-C3-C4 -151°; C3-C4-C5-C6 -105°; C1-N2-C8-C9 68°; N2-C8-C9-C10 -151° | 4.8 |

CN(/C=C/C1CC1)CC=O

| conformer | shape | relative energy (kJ/mol) |
| --- | --- | --- |
| 1 | C1-N2-C3-C4 -143°; C3-C4-C5-C6 27°; C1-N2-C8-C9 -153°; N2-C8-C9-O10 -163° | 0.0 |
| 2 | C1-N2-C3-C4 -9°; C3-C4-C5-C6 101°; C1-N2-C8-C9 -68°; N2-C8-C9-O10 0° | 2.7 |
| 3 | C1-N2-C3-C4 6°; C3-C4-C5-C6 32°; C1-N2-C8-C9 66°; N2-C8-C9-O10 -145° | 2.8 |
| 4 | C1-N2-C3-C4 153°; C3-C4-C5-C6 -29°; C1-N2-C8-C9 -72°; N2-C8-C9-O10 6° | 3.7 |

CN(/C=C\C1CC1)CC=O

| conformer | shape | relative energy (kJ/mol) |
| --- | --- | --- |
| 1 | C1-N2-C3-C4 72°; C3-C4-C5-C6 -131°; C1-N2-C8-C9 -164°; N2-C8-C9-O10 -151° | 0.0 |
| 2 | C1-N2-C3-C4 174°; C3-C4-C5-C6 -49°; C1-N2-C8-C9 71°; N2-C8-C9-O10 0° | 0.9 |
| 3 | C1-N2-C3-C4 174°; C3-C4-C5-C6 133°; C1-N2-C8-C9 -85°; N2-C8-C9-O10 -157° | 3.4 |
| 4 | C1-N2-C3-C4 -18°; C3-C4-C5-C6 -154°; C1-N2-C8-C9 -69°; N2-C8-C9-O10 -1° | 5.4 |
| 5 | C1-N2-C3-C4 2°; C3-C4-C5-C6 136°; C1-N2-C8-C9 -70°; N2-C8-C9-O10 145° | 6.4 |